# Computed reaction enthalpies from bond strengths (gas phase, 298.15 K, bond dissociation enthalpies in kJ/mol, ±2 kJ/mol)

COC(=O)c1cccc(S(C)(=O)=O)n1 + water (O) -> CS(=O)(=O)O + 2-methoxycarbonylpyridine (COC(=O)c1ccccn1): ΔH -11.7 kJ/mol
  broken: S-C in COC(=O)c1cccc(S(C)(=O)=O)n1 319.8, O-H in water (O) 496.4
  formed: S-O in CS(=O)(=O)O 378.3, C-H in 2-methoxycarbonylpyridine (COC(=O)c1ccccn1) 449.6

C#Cc1ccc(C2CC2)s1 + chlorine (ClCl) -> C#Cc1cc(Cl)c(C2CC2)s1 + hydrogen chloride (Cl): ΔH -117.5 kJ/mol
  broken: C-H in C#Cc1ccc(C2CC2)s1 483.1, Cl-Cl in chlorine (ClCl) 242.0
  formed: C-Cl in C#Cc1cc(Cl)c(C2CC2)s1 411.5, H-Cl in hydrogen chloride (Cl) 431.1